Heats of reaction, calculated (gas phase, 298.15 K, machine-learned potential, ±3 kJ/mol):

reaction: reaction enthalpy (kJ/mol); Gibbs energy of reaction (kJ/mol)
COC(CN)=NCC#N + C -> C#N + CCN=C(CN)OC: 32.4; 28.2